Conformers (computed, isolated molecules, atoms numbered as in the SMILES, hydrogens last, ±0.1 kcal/mol)

C=CCC(=C)CO/C=C/c1ccc(Cl)cc1:

| conformer | shape | ΔE (kcal/mol) |
| --- | --- | --- |
| 1 | C1-C2-C3-C4 116°; C2-C3-C4-C5 -12°; C3-C4-C6-O7 39°; C4-C6-O7-C8 73°; C6-O7-C8-C9 -2° | 0.00 |
| 2 | C1-C2-C3-C4 120°; C2-C3-C4-C5 110°; C3-C4-C6-O7 177°; C4-C6-O7-C8 -179°; C6-O7-C8-C9 -2° | 0.03 |
| 3 | C1-C2-C3-C4 116°; C2-C3-C4-C5 -12°; C3-C4-C6-O7 53°; C4-C6-O7-C8 -176°; C6-O7-C8-C9 -3° | 0.07 |
| 4 | C1-C2-C3-C4 119°; C2-C3-C4-C5 -12°; C3-C4-C6-O7 177°; C4-C6-O7-C8 179°; C6-O7-C8-C9 2° | 0.51 |
| 5 | C1-C2-C3-C4 121°; C2-C3-C4-C5 118°; C3-C4-C6-O7 -173°; C4-C6-O7-C8 81°; C6-O7-C8-C9 -5° | 0.67 |

C=CCC(=C)CO/C=C\c1ccc(Cl)cc1:

| conformer | shape | ΔE (kcal/mol) |
| --- | --- | --- |
| 1 | C1-C2-C3-C4 118°; C2-C3-C4-C5 -12°; C3-C4-C6-O7 51°; C4-C6-O7-C8 68°; C6-O7-C8-C9 -156° | 0.00 |
| 2 | C1-C2-C3-C4 117°; C2-C3-C4-C5 -9°; C3-C4-C6-O7 53°; C4-C6-O7-C8 68°; C6-O7-C8-C9 -167° | 0.02 |
| 3 | C1-C2-C3-C4 17°; C2-C3-C4-C5 -102°; C3-C4-C6-O7 -173°; C4-C6-O7-C8 81°; C6-O7-C8-C9 -166° | 0.50 |
| 4 | C1-C2-C3-C4 -117°; C2-C3-C4-C5 98°; C3-C4-C6-O7 57°; C4-C6-O7-C8 72°; C6-O7-C8-C9 -167° | 0.58 |
| 5 | C1-C2-C3-C4 -117°; C2-C3-C4-C5 11°; C3-C4-C6-O7 60°; C4-C6-O7-C8 -176°; C6-O7-C8-C9 177° | 0.96 |

C=CCC(=C)CO/C=C/c1ccc(OC)cc1:

| conformer | shape | ΔE (kcal/mol) |
| --- | --- | --- |
| 1 | C1-C2-C3-C4 -112°; C2-C3-C4-C5 -114°; C3-C4-C6-O7 56°; C4-C6-O7-C8 -177°; C6-O7-C8-C9 0° | 0.00 |
| 2 | C1-C2-C3-C4 110°; C2-C3-C4-C5 116°; C3-C4-C6-O7 -54°; C4-C6-O7-C8 177°; C6-O7-C8-C9 2° | 0.01 |
| 3 | C1-C2-C3-C4 -118°; C2-C3-C4-C5 13°; C3-C4-C6-O7 59°; C4-C6-O7-C8 -180°; C6-O7-C8-C9 0° | 0.43 |
| 4 | C1-C2-C3-C4 -119°; C2-C3-C4-C5 10°; C3-C4-C6-O7 57°; C4-C6-O7-C8 -176°; C6-O7-C8-C9 -3° | 0.44 |
| 5 | C1-C2-C3-C4 118°; C2-C3-C4-C5 112°; C3-C4-C6-O7 178°; C4-C6-O7-C8 -180°; C6-O7-C8-C9 -1° | 0.54 |

C=CC/C=C/OCC(=C)C:

| conformer | shape | ΔE (kcal/mol) |
| --- | --- | --- |
| 1 | C1-C2-C3-C4 6°; C2-C3-C4-C5 -117°; C4-C5-O6-C7 -4°; C5-O6-C7-C8 -70°; O6-C7-C8-C9 142° | 0.00 |
| 2 | C1-C2-C3-C4 -118°; C2-C3-C4-C5 -119°; C4-C5-O6-C7 0°; C5-O6-C7-C8 178°; O6-C7-C8-C9 125° | 0.08 |
| 3 | C1-C2-C3-C4 -9°; C2-C3-C4-C5 114°; C4-C5-O6-C7 1°; C5-O6-C7-C8 178°; O6-C7-C8-C9 125° | 0.22 |
| 4 | C1-C2-C3-C4 116°; C2-C3-C4-C5 118°; C4-C5-O6-C7 0°; C5-O6-C7-C8 -180°; O6-C7-C8-C9 0° | 0.27 |
| 5 | C1-C2-C3-C4 -8°; C2-C3-C4-C5 116°; C4-C5-O6-C7 -4°; C5-O6-C7-C8 81°; O6-C7-C8-C9 6° | 0.43 |